**Reaction enthalpies from bond strengths, computed (gas phase, 298.15 K, bond dissociation enthalpies in kcal/mol, machine-learned potential, ±0.5 kcal/mol)**

CSC(N)C(=O)OCN + N → CSC(N)C(N)=O + NCO; broken C-O in CSC(N)C(=O)OCN 100.2, N-H in N 107.2; formed C-N in CSC(N)C(N)=O 100.7, O-H in NCO 104.7; ΔH 207.4 - 205.4 = 2.0 kcal/mol

Nc1cocc1C=O + BrBr → O=CBr + Nc1cocc1Br; broken C-C in Nc1cocc1C=O 105.1, Br-Br in BrBr 46.0; formed C-Br in O=CBr 67.7, C-Br in Nc1cocc1Br 87.8; ΔH 151.1 - 155.5 = -4.4 kcal/mol

C#Cc1cc(C(=O)OC)on1 + F → C#Cc1cc(F)on1 + COC=O; broken C-C in C#Cc1cc(C(=O)OC)on1 110.0, F-H in F 136.3; formed C-F in C#Cc1cc(F)on1 129.0, C-H in COC=O 99.4; ΔH 246.3 - 228.4 = 17.9 kcal/mol